# Computed torsional profiles (isolated molecules, the rest relaxed at each angle, atoms numbered as in the SMILES, hydrogens last, ±0.4 kJ/mol)

## C[C@@H]1CC[C@@H]1c1ccc(N)cc1

{"c4_c5_c6_c7_angle_degrees": 0, "torsional_energy_kj_per_mol": 0}
{"c4_c5_c6_c7_angle_degrees": 30, "torsional_energy_kj_per_mol": 2}
{"c4_c5_c6_c7_angle_degrees": 60, "torsional_energy_kj_per_mol": 14}
{"c4_c5_c6_c7_angle_degrees": 90, "torsional_energy_kj_per_mol": 15}
{"c4_c5_c6_c7_angle_degrees": 120, "torsional_energy_kj_per_mol": 6}
{"c4_c5_c6_c7_angle_degrees": 150, "torsional_energy_kj_per_mol": 1}
{"c4_c5_c6_c7_angle_degrees": 180, "torsional_energy_kj_per_mol": 0}
{"c4_c5_c6_c7_angle_degrees": 210, "torsional_energy_kj_per_mol": 2}
{"c4_c5_c6_c7_angle_degrees": 240, "torsional_energy_kj_per_mol": 14}
{"c4_c5_c6_c7_angle_degrees": 270, "torsional_energy_kj_per_mol": 16}
{"c4_c5_c6_c7_angle_degrees": 300, "torsional_energy_kj_per_mol": 7}
{"c4_c5_c6_c7_angle_degrees": 330, "torsional_energy_kj_per_mol": 1}

## Cc1ccc([C@H]2C=C[C@@H](C(F)F)C=C2)cc1

{"c8_c9_c10_f11_angle_degrees": 0, "torsional_energy_kj_per_mol": 20}
{"c8_c9_c10_f11_angle_degrees": 30, "torsional_energy_kj_per_mol": 10}
{"c8_c9_c10_f11_angle_degrees": 60, "torsional_energy_kj_per_mol": 2}
{"c8_c9_c10_f11_angle_degrees": 90, "torsional_energy_kj_per_mol": 13}
{"c8_c9_c10_f11_angle_degrees": 120, "torsional_energy_kj_per_mol": 27}
{"c8_c9_c10_f11_angle_degrees": 150, "torsional_energy_kj_per_mol": 16}
{"c8_c9_c10_f11_angle_degrees": 180, "torsional_energy_kj_per_mol": 3}
{"c8_c9_c10_f11_angle_degrees": 210, "torsional_energy_kj_per_mol": 9}
{"c8_c9_c10_f11_angle_degrees": 240, "torsional_energy_kj_per_mol": 20}
{"c8_c9_c10_f11_angle_degrees": 270, "torsional_energy_kj_per_mol": 11}
{"c8_c9_c10_f11_angle_degrees": 300, "torsional_energy_kj_per_mol": 0}
{"c8_c9_c10_f11_angle_degrees": 330, "torsional_energy_kj_per_mol": 9}